Calculated bonds broken and formed (gas phase, 298.15 K, bond dissociation enthalpies in kJ/mol, machine-learned potential, ±2 kJ/mol)

CN(C)C(C)(C)CC(=O)O + CCl (chloromethane) → CC (ethane) + CN(C)C(C)(Cl)CC(=O)O
Broken: C-C in CN(C)C(C)(C)CC(=O)O 347, C-Cl in CCl (chloromethane) 350
Formed: C-C in CC (ethane) 377, C-Cl in CN(C)C(C)(Cl)CC(=O)O 343
ΔH = 697 - 720 = -23 kJ/mol